**Reaction thermochemistry (calculated, isolated molecules, 298.15 K, ±0.04 eV)**

reaction	reaction enthalpy (eV)	ΔG (eV)	log10 K
O=C(Cc1ccccc1)c1ccncn1 + ClCl = O=C(Cc1ccccc1)c1cc(Cl)ncn1 + Cl	-1.310	-1.275	21.6
O=C(Cc1ccccc1)c1ccncn1 + C#N = N#CC(O)(Cc1ccccc1)c1ccncn1	-0.524	-0.019	0.3
O=C(Cc1ccccc1SC(CCO)c1cnc[nH]1)c1cnns1 + C#N = N#CC(O)(Cc1ccccc1SC(CCO)c1cnc[nH]1)c1cnns1	-0.532	-0.004	0.1
O=C(Cc1ccccc1SC(CCO)c1cnc[nH]1)c1cnns1 + ClCl = O=C(c1cnns1)C(Cl)c1ccccc1SC(CCO)c1cnc[nH]1 + Cl	-1.155	-1.111	18.8
O=C(Cc1ccccn1)C1CCCC2CCCC21 + ClCl = O=C(Cc1ncccc1Cl)C1CCCC2CCCC21 + Cl	-1.217	-1.186	20.0
O=C(Cc1ccccn1)C1CCCC2CCCC21 + C = CCc1ccccn1 + O=CC1CCCC2CCCC12	0.494	0.364	-6.2
O=C(Cc1ccccn1)c1ccc2[nH]nnc2n1 + O[N+](=O)[O-] = O=C(Cc1ccccn1)c1cc([N+](=O)[O-])c2[nH]nnc2n1 + O	-1.222	-1.142	19.3
O=C(Cc1ccccn1)c1ccc2[nH]nnc2n1 + ClCl = O=C(Cc1ccc(Cl)cn1)c1ccc2[nH]nnc2n1 + Cl	-1.233	-1.203	20.3
O=C(Cc1ccn(C#Cc2ccccc2)n1)C1CCSCS1 + ClCl = O=C(Cc1ccn(C#Cc2ccccc2)n1)C1(Cl)CCSCS1 + Cl	-1.186	-1.157	19.6
O=C(Cc1ccn(C#Cc2ccccc2)n1)C1CCSCS1 + OO = O=C(Cc1ccn(C#Cc2ccccc2)n1)C1CCS(=O)CS1 + O	-2.256	-2.196	37.1
O=C(Cc1ccncn1)C12CCCCC1CC2 + ClCl = O=C(C(Cl)c1ccncn1)C12CCCCC1CC2 + Cl	-1.100	-1.076	18.2
O=C(Cc1ccncn1)C12CCCCC1CC2 + CN = CN=C(Cc1ccncn1)C12CCCCC1CC2 + O	-0.024	0.047	-0.8